Electron affinities of radicals, calculated (isolated molecules, 298.15 K, ±3 kJ/mol)

radical                                         anion                                            electron affinity (kJ/mol)
CN1CCC2(C(=O)[C](C(=O)Nc3ncsn3)C(C)(C)C)CCCC12  CN1CCC2(C(=O)[C-](C(=O)Nc3ncsn3)C(C)(C)C)CCCC12  226
CN1CCC2(C(=O)C(C(=O)[N]c3ncsn3)C(C)(C)C)CCCC12  CN1CCC2(C(=O)C(C(=O)[N-]c3ncsn3)C(C)(C)C)CCCC12  337
CN1CCC2([N]N)CCCCCCC12                          CN1CCC2([N-]N)CCCCCCC12                          19
CN1CCC2(N[NH])CCCCCCC12                         CN1CCC2(N[NH-])CCCCCCC12                         38